Enthalpies of isomers, computed (gas phase, 298.15 K)

**C8H13NO2 (±0.009 eV)**

isomer: ΔH relative to the lowest isomer listed (eV)
CC(C)(C)CC(=O)/N=C/C=O: 0.000
CC(C)(C)CC(=O)/N=C\C=O: 0.107

**C19H26N2O3 (±0.015 eV)**

O=C(c1ccccc1)[C@H]1CCCC[C@H]1O[C@@]12CCO[C@@H]1NCNC2: 0.000
O=C(c1ccccc1)[C@H]1CCCC[C@H]1O[C@]12CCO[C@H]1NCNC2: 0.029
O=C(c1ccccc1)[C@H]1CCCC[C@H]1O[C@]12CCO[C@@H]1NCNC2: 0.246
O=C(c1ccccc1)[C@H]1CCCC[C@H]1O[C@@]12CCO[C@H]1NCNC2: 0.446

**C12H22BrNOS (±0.03 eV)**

CCO[C@H]1CS[C@]2(C(C)C)CNC[C@@H](Br)[C@H]12: 0.000
CN(C)[C@]12CCS[C@@H](Br)[C@H]1CCCC[C@@H]2O: 0.501

**C14H20N2OS (±0.012 eV)**

c1ncc(CC[C@H]2CO[C@@H]3CCCS[C@H]3C2)cn1: 0.000
c1ncc(CC[C@H]2CO[C@H]3CCCS[C@@H]3C2)cn1: 0.106
c1ncc(CC[C@H]2CO[C@@H]3CCCS[C@@H]3C2)cn1: 0.223
c1ncc(CC[C@H]2CO[C@H]3CCCS[C@H]3C2)cn1: 0.328

**C17H20 (±0.03 eV)**

CC(C)CCc1cccc(-c2ccccc2)c1: 0.000
CCc1cccc(CCCc2ccccc2)c1: 0.094
CC(C)(C)c1ccc2cccc(C3CC3)c2c1: 0.658
CC(C)(C)c1cccc2ccc(C3CC3)cc12: 0.877

**C10H11N5O2 (±0.012 eV)**

C(=N\[C@H]1CCCc2onnc2C1)/c1nnco1: 0.000
C(=N/[C@H]1CCCc2onnc2C1)/c1nnco1: 0.139

**C12H10O (±0.01 eV)**

C#C[C@@H]1C=C[C@H](c2ccco2)C=C1: 0.000
C#C[C@@H]1C=C[C@@H](c2ccco2)C=C1: 0.007

**C4H5N3O2 (±0.018 eV)**

Nc1nc(C(=O)O)c[nH]1: 0.000
N#CC/C(=N\O)C(N)=O: 2.085
COC(=O)/C=C/N=[N+]=[N-]: 2.930
Cc1cc([N+](=O)[O-])n[nH]1: 4.061
Cc1nnoc1/C=N/O: 4.148
N#CC/C=N/C[N+](=O)[O-]: 4.538
N#CC/N=C/C[N+](=O)[O-]: 4.632
O=[N+]([O-])N1C=CNC=C1: 5.243